## Computed electron affinities of radicals (gas phase, 298.15 K, ±2 kJ/mol)

radical: anion | electron affinity (kJ/mol)
[NH]c1ccc(-c2ccc([N+](=O)[O-])s2)cc1: [NH-]c1ccc(-c2ccc([N+](=O)[O-])s2)cc1 | 258.0
CC(C)(C=O)CC([NH])=O: CC(C)(C=O)CC([NH-])=O | 309.5